## Computed acidities (gas phase, 298.15 K, machine-learned potential, ±3 kJ/mol)

### C=Cc1nc(C(NC(=O)OC)C(C(=O)c2nnns2)C(C)C)ns1

{"ion_formed": "C=Cc1nc(C(NC(=O)OC)[C-](C(=O)c2nnns2)C(C)C)ns1", "atom": "C", "deprotonation_enthalpy_kj_per_mol": 1413.6}
{"ion_formed": "C=Cc1nc(C([N-]C(=O)OC)C(C(=O)c2nnns2)C(C)C)ns1", "atom": "N", "deprotonation_enthalpy_kj_per_mol": 1436.2}

### C=Cc1nc(C=C)c2nnn(CB(O)O)c2c1OC(F)(F)F

{"ion_formed": "C=Cc1nc(C=C)c2nnn(CB([O-])O)c2c1OC(F)(F)F", "atom": "O", "deprotonation_enthalpy_kj_per_mol": 1416.1}

### C=Cc1nc(CC(=O)C2CCCC2)nc2cnncc12

{"ion_formed": "C=Cc1nc([CH-]C(=O)C2CCCC2)nc2cnncc12", "atom": "C", "deprotonation_enthalpy_kj_per_mol": 1389.2}
{"ion_formed": "C=Cc1nc(CC(=O)[C-]2CCCC2)nc2cnncc12", "atom": "C", "deprotonation_enthalpy_kj_per_mol": 1488.3}

### C=Cc1nc(CNC(OCC)c2cnnc(NN)n2)nnc1C=O

{"ion_formed": "C=Cc1nc(CNC(OCC)c2cnnc([N-]N)n2)nnc1C=O", "atom": "N", "deprotonation_enthalpy_kj_per_mol": 1426.6}
{"ion_formed": "C=Cc1nc(C[N-]C(OCC)c2cnnc(NN)n2)nnc1C=O", "atom": "N", "deprotonation_enthalpy_kj_per_mol": 1482.3}
{"ion_formed": "C=Cc1nc(CNC(OCC)c2cnnc(N[NH-])n2)nnc1C=O", "atom": "N", "deprotonation_enthalpy_kj_per_mol": 1504.7}